## Calculated enthalpies of isomers of C13H14N8O (gas phase, 298.15 K, ±0.04 eV)

isomer: relative enthalpy (eV)
CNc1cn([C@H](/C=C/c2ccccc2)Oc2nnn[nH]2)nn1: 1.875
CCOCc1cccc(CNc2nnnc3cnnnc23)n1: 2.430
C#Cc1cnnc(N[C@H](NN)c2ncc(NC(C)=O)cn2)c1: 1.877
CNc1cc2nc(CCCn3nnnc3C=O)cnc2cn1: 0.000
C=Cc1nccc(N(CC)[C@H](NO)c2cc(C#N)nnn2)n1: 2.958